Distorted molecules, computed positions (bohr) and forces (hartree/bohr, ±0.00018). Atoms in the order of the SMILES, hydrogens last

COCC(=C=O)C1CC1

Energy above the relaxed shape: 0.0080 hartree

19
positions, forces
C 4.702 -0.347 -2.618 -0.0347 -0.0085 0.0283
O 3.066 1.754 -2.135 0.0011 -0.0044 -0.0044
C 0.477 1.181 -2.562 0.0155 -0.0282 0.0095
C -0.605 -0.606 -0.590 0.0054 0.0202 0.0074
C -1.254 -2.921 -1.119 -0.0142 -0.0358 -0.0219
O -1.951 -4.954 -1.725 0.0102 0.0244 0.0114
C -0.800 0.250 2.082 -0.0163 0.0029 -0.0013
C -2.921 2.031 2.815 -0.0171 0.0005 -0.0146
C -2.954 -0.647 3.709 0.0204 -0.0036 0.0394
H 6.557 0.292 -2.301 0.0226 0.0086 0.0013
H 4.464 -1.035 -4.517 -0.0009 -0.0043 -0.0091
H 4.282 -1.886 -1.207 0.0042 0.0106 -0.0163
H -0.505 2.918 -2.512 -0.0099 0.0197 0.0032
H 0.234 0.337 -4.400 -0.0002 -0.0028 -0.0114
H 0.952 0.556 3.002 0.0136 0.0030 0.0075
H -4.339 2.475 1.339 0.0140 -0.0009 0.0106
H -2.597 3.516 4.186 0.0022 -0.0025 -0.0026
H -2.561 -1.049 5.764 -0.0022 0.0079 -0.0265
H -4.214 -1.994 2.944 -0.0137 -0.0067 -0.0104

Bond to hydrogen, length, relaxed length, force on H away from its neighbour:
C1–H10 1.987 2.053 0.0241
C1–H11 2.034 2.070 0.0101
C1–H12 2.130 2.065 -0.0193
C3–H13 1.996 2.059 0.0221
C3–H14 2.037 2.071 0.0115
C7–H15 2.002 2.045 0.0158
C8–H16 2.094 2.041 -0.0171
C8–H17 2.047 2.041 -0.0032
C9–H18 2.131 2.039 -0.0275
C9–H19 1.997 2.041 0.0171

CSc1cccc(/C=C\CF)c1

Energy above the relaxed shape: 0.0230 hartree

23
positions, forces
C -0.086 5.757 -1.733 0.0005 -0.0002 -0.0006
S 2.802 5.148 -0.056 0.0000 -0.0001 0.0001
C 2.688 1.861 0.419 -0.0001 0.0003 0.0001
C 4.744 0.766 1.670 -0.0001 -0.0004 0.0002
C 4.798 -1.822 2.083 -0.0001 0.0008 -0.0002
C 2.813 -3.343 1.279 -0.0002 0.0006 -0.0002
C 0.728 -2.268 0.074 0.0003 0.0002 0.0004
C -1.365 -3.899 -0.747 -0.0015 -0.0019 -0.0012
C -3.837 -3.341 -0.709 0.0043 -0.0114 0.0055
C -4.943 -0.970 0.337 0.0144 -0.0881 0.1001
F -5.224 0.630 -1.340 -0.0209 0.1176 -0.1256
C 0.696 0.340 -0.381 0.0002 -0.0007 0.0002
H -0.114 7.785 -2.055 -0.0001 0.0001 0.0000
H -0.114 4.788 -3.546 0.0001 0.0002 0.0002
H -1.732 5.226 -0.626 -0.0002 0.0001 0.0005
H 6.296 1.942 2.293 -0.0001 -0.0001 -0.0002
H 6.402 -2.655 3.032 0.0003 -0.0002 0.0002
H 2.864 -5.360 1.602 0.0000 -0.0002 0.0000
H -0.822 -5.755 -1.427 0.0005 0.0006 -0.0006
H -5.155 -4.729 -1.434 0.0004 -0.0005 -0.0001
H -3.723 -0.138 1.767 0.0027 -0.0076 0.0108
H -6.805 -1.315 1.134 -0.0012 -0.0093 0.0105
H -0.873 1.136 -1.410 0.0008 0.0001 0.0000

Bond to hydrogen, length, relaxed length, force on H away from its neighbour:
C1–H13 2.054 2.054 0.0001
C1–H14 2.056 2.056 -0.0003
C1–H15 2.053 2.053 0.0004
C4–H16 2.044 2.044 -0.0002
C5–H17 2.041 2.041 0.0004
C6–H18 2.043 2.043 0.0002
C8–H19 2.050 2.050 -0.0002
C9–H20 2.047 2.047 0.0001
C10–H21 2.056 2.056 0.0060
C10–H22 2.055 2.055 0.0067
C12–H23 2.038 2.038 -0.0006

COC(C)(Cc1ccc(C#N)cc1)OC

Energy above the relaxed shape: 0.0715 hartree

30
positions, forces
C 3.529 -3.330 4.851 -0.0304 -0.0141 -0.0621
O 1.931 -1.093 4.785 0.0040 -0.0149 0.0131
C 1.093 -0.142 2.405 0.0539 -0.0045 0.0126
C -0.416 2.070 3.004 -0.0420 0.0264 0.0513
C -0.270 -2.124 0.968 0.0415 -0.0395 -0.0519
C -1.506 -1.081 -1.429 0.0022 -0.0228 0.0447
C -0.128 -0.414 -3.600 0.0094 -0.0226 0.0702
C -1.321 0.532 -5.529 -0.0263 0.0409 -0.0948
C -4.022 0.879 -5.728 0.0600 -0.0127 0.0116
C -5.213 1.847 -7.875 -0.0126 0.0140 -0.0214
N -6.231 2.743 -9.599 0.0036 -0.0041 0.0037
C -5.210 0.122 -3.663 -0.1152 -0.0213 0.0928
C -4.046 -0.848 -1.329 -0.0149 0.0226 -0.0794
O 3.255 0.653 0.949 -0.0318 -0.0463 -0.0166
C 4.747 2.378 2.071 0.0531 0.0519 0.0076
H 2.409 -5.164 4.152 0.0221 0.0385 0.0206
H 4.277 -3.605 6.706 -0.0005 0.0034 0.0102
H 5.042 -3.037 3.418 -0.0046 -0.0047 0.0135
H 0.429 3.328 4.516 -0.0048 -0.0169 -0.0215
H -1.054 3.193 1.431 0.0050 0.0008 -0.0087
H -2.151 1.282 3.890 0.0057 0.0097 -0.0027
H 1.237 -3.637 0.308 -0.0259 0.0304 0.0130
H -1.517 -3.202 2.177 -0.0088 0.0065 0.0016
H 1.831 -0.654 -3.314 0.0211 0.0024 -0.0141
H -0.300 1.133 -7.205 0.0041 -0.0020 0.0023
H -7.534 0.239 -3.423 0.0640 -0.0007 -0.0157
H -5.215 -1.530 0.135 -0.0082 -0.0013 0.0149
H 4.007 4.363 1.976 0.0022 -0.0144 -0.0013
H 5.198 2.040 4.084 -0.0038 -0.0052 -0.0088
H 6.597 2.385 0.975 -0.0218 0.0006 0.0151

Bond to hydrogen, length, relaxed length, force on H away from its neighbour:
C1–H16 2.260 2.062 -0.0486
C1–H17 2.019 2.052 0.0087
C1–H18 2.104 2.059 -0.0132
C4–H19 2.141 2.055 -0.0270
C4–H20 2.035 2.055 0.0056
C4–H21 2.101 2.057 -0.0095
C5–H22 2.235 2.061 -0.0419
C5–H23 2.044 2.061 0.0029
C7–H24 1.994 2.043 0.0184
C8–H25 2.052 2.042 -0.0004
C12–H26 2.339 2.040 -0.0652
C13–H27 1.994 2.045 0.0162
C15–H28 2.121 2.062 -0.0142
C15–H29 2.090 2.060 -0.0085
C15–H30 2.150 2.054 -0.0265

COP(=O)(C/C=C/CSC)OC

Energy above the relaxed shape: 0.2007 hartree

27
positions, forces
C -1.305 -3.011 5.753 -0.0175 0.1399 -0.0014
O -1.245 -2.618 3.094 -0.0674 -0.0229 0.0134
P 1.174 -3.081 1.583 -0.1732 -0.1095 -0.1167
O 2.557 -5.214 2.127 0.0891 -0.1132 0.0430
C -0.181 -3.501 -1.976 -0.0849 0.0816 0.1268
C -1.901 -1.222 -2.538 0.0518 0.0301 -0.0148
C -0.907 0.601 -4.119 -0.0689 -0.0128 0.0105
C -2.559 2.826 -4.879 -0.0046 0.0057 0.0504
S -1.065 5.699 -3.590 0.0089 0.0099 -0.0096
C -1.210 5.266 -0.157 0.0730 0.0070 -0.0456
O 2.157 -0.664 1.664 0.1657 0.2216 0.0118
C 5.275 -0.288 1.179 -0.1135 0.0671 -0.0795
H 0.052 -4.272 6.236 0.0245 -0.0492 0.0269
H -3.191 -2.664 6.630 0.0095 -0.0339 -0.0161
H -0.593 -0.955 6.342 0.0015 -0.0410 0.0053
H 1.409 -3.445 -2.878 0.0857 -0.0109 -0.0686
H -1.321 -5.029 -1.715 -0.0170 -0.0552 -0.0069
H -3.511 -0.544 -1.362 0.0077 -0.0224 -0.0122
H 0.849 0.427 -5.051 0.0165 -0.0051 -0.0098
H -2.644 3.246 -6.873 -0.0029 -0.0044 -0.0052
H -4.542 2.741 -3.954 0.0311 -0.0044 -0.0214
H -3.057 5.524 0.120 -0.0690 -0.0020 0.0331
H -0.203 3.571 0.273 -0.0094 -0.0173 0.0101
H -0.053 6.795 0.571 -0.0048 0.0055 0.0017
H 6.117 -1.902 1.888 0.0215 -0.0248 0.0133
H 5.316 1.664 1.937 0.0170 -0.0228 0.0047
H 4.922 0.014 -1.084 0.0294 -0.0167 0.0568

Bond to hydrogen, length, relaxed length, force on H away from its neighbour:
C1–H13 1.914 2.055 0.0566
C1–H14 2.109 2.049 -0.0208
C1–H15 2.254 2.057 -0.0355
C5–H16 1.829 2.062 0.1080
C5–H17 1.924 2.063 0.0530
C6–H18 2.106 2.050 -0.0199
C7–H19 1.996 2.053 0.0195
C8–H20 2.040 2.059 0.0043
C8–H21 2.190 2.060 -0.0370
C10–H22 1.885 2.057 0.0722
C10–H23 2.018 2.056 0.0120
C10–H24 2.051 2.054 0.0020
C12–H25 1.954 2.054 0.0346
C12–H26 2.094 2.050 -0.0192
C12–H27 2.310 2.058 -0.0623

N#C[C@@H](Br)CC(F)(F)F

Energy above the relaxed shape: 0.0196 hartree

12
positions, forces
N -4.266 3.487 -0.053 0.0000 -0.0003 0.0000
C -2.720 2.198 0.798 0.0037 0.0008 0.0020
C -0.775 0.558 1.853 0.0516 0.0382 0.0266
Br -2.185 -1.144 4.799 0.0008 0.0010 -0.0012
C 0.189 -1.423 -0.002 0.0028 0.0021 0.0023
C 1.846 -0.305 -2.039 0.0007 0.0007 -0.0001
F 2.736 -2.125 -3.539 -0.0002 0.0003 0.0003
F 0.618 1.353 -3.483 0.0001 -0.0004 0.0002
F 3.835 0.898 -1.033 -0.0001 -0.0006 -0.0010
H 1.077 1.931 2.720 -0.0586 -0.0424 -0.0290
H 1.333 -2.794 1.018 -0.0004 0.0002 -0.0003
H -1.380 -2.404 -0.897 -0.0006 0.0003 0.0001

Bond to hydrogen, length, relaxed length, force on H away from its neighbour:
C3–H10 2.463 2.054 -0.0779
C5–H11 2.056 2.056 -0.0005
C5–H12 2.056 2.056 0.0003

CC(=O)N/C=C/[C@@H](O)CC(=O)O

Energy above the relaxed shape: 0.0099 hartree

23
positions, forces
C -8.099 -2.463 -2.326 -0.0135 0.0271 0.0009
C -5.467 -1.621 -2.886 0.0095 -0.0012 0.0045
O -4.502 -1.872 -4.939 0.0029 -0.0009 -0.0113
N -4.155 -0.600 -0.891 -0.0032 -0.0025 0.0015
C -1.618 0.103 -1.086 -0.0201 -0.0044 -0.0056
C -0.270 0.905 0.820 0.0332 0.0184 0.0243
C 2.479 1.742 0.612 -0.0262 0.0147 -0.0147
O 2.646 4.301 1.541 -0.0032 -0.0126 0.0007
C 4.190 -0.026 2.002 0.0215 0.0043 0.0027
C 6.987 0.735 1.775 -0.0596 -0.0100 0.0116
O 7.696 2.730 1.065 0.0177 0.0412 -0.0196
O 8.472 -1.015 2.621 0.0321 -0.0294 0.0103
H -8.792 -1.619 -0.555 -0.0008 -0.0053 -0.0074
H -8.195 -4.463 -2.227 0.0014 -0.0185 0.0026
H -9.299 -1.869 -3.917 0.0035 -0.0013 0.0078
H -5.022 -0.526 0.802 0.0035 0.0013 -0.0016
H -0.861 0.000 -2.929 0.0033 -0.0035 -0.0180
H -1.070 1.102 2.664 -0.0057 -0.0005 0.0111
H 2.859 1.759 -1.406 0.0085 -0.0016 -0.0040
H 4.357 4.889 1.288 -0.0023 -0.0064 -0.0008
H 4.015 -1.968 1.376 -0.0035 -0.0025 -0.0011
H 3.681 0.075 3.989 0.0024 -0.0033 0.0046
H 10.180 -0.369 2.459 -0.0018 -0.0029 0.0019

Bond to hydrogen, length, relaxed length, force on H away from its neighbour:
C1–H13 2.081 2.056 -0.0082
C1–H14 2.005 2.056 0.0185
C1–H15 2.079 2.052 -0.0084
N4–H16 1.904 1.897 -0.0030
C5–H17 1.995 2.041 0.0181
C6–H18 2.020 2.050 0.0123
C7–H19 2.054 2.071 0.0055
O8–H20 1.827 1.822 -0.0041
C9–H21 2.048 2.060 0.0030
C9–H22 2.054 2.064 0.0037
O12–H23 1.833 1.827 -0.0029